## Tautomers, calculated (gas phase, 298.15 K, ±0.5 kcal/mol)

tautomer A: tautomer B | ΔH (A to B) (kcal/mol) | ΔG (A to B) (kcal/mol)
- Cc1ccc(C=C=O)cc1: Cc1ccc(C#CO)cc1 | 30.6 | 29.3
- COC1C(=O)OCC1CCO: COC1=C(O)OCC1CCO | 28.0 | 27.2
- CC(=O)OCC(=C=O)C(C)C: C=C(O)OCC(=C=O)C(C)C | 26.3 | 26.7
- C=CCOC(=O)CCC#N: C=CCOC(O)=CCC#N | 24.9 | 24.8
- O=Cc1ccc(Cc2ccccc2)cc1: O=CC1C=CC(=Cc2ccccc2)C=C1 | 28.7 | 28.3
- O=Cc1ccc(Cc2ccccc2)cc1: OC=c1ccc(=Cc2ccccc2)cc1 | 24.9 | 25.1
- COC(O)(CCl)C[N+](=O)[O-]: COC(O)(C=[N+]([O-])O)CCl | 13.8 | 13.6